## Calculated conformers (gas phase, atoms numbered as in the SMILES, hydrogens last, from a machine-learned potential, ±0.4 kJ/mol)

### COc1ccc(C2=C[C@H]2C(F)F)cc1

{"conformer": "1", "shape": "C1-O2-C3-C4 -180°; C5-C6-C7-C8 1°; C8-C9-C10-F11 -92°", "energy_above_the_lowest_kj_per_mol": 0.0}
{"conformer": "2", "shape": "C1-O2-C3-C4 0°; C5-C6-C7-C8 1°; C8-C9-C10-F11 -92°", "energy_above_the_lowest_kj_per_mol": 1.1}
{"conformer": "3", "shape": "C1-O2-C3-C4 -179°; C5-C6-C7-C8 4°; C8-C9-C10-F11 152°", "energy_above_the_lowest_kj_per_mol": 3.9}
{"conformer": "4", "shape": "C1-O2-C3-C4 -1°; C5-C6-C7-C8 3°; C8-C9-C10-F11 152°", "energy_above_the_lowest_kj_per_mol": 5.0}
{"conformer": "5", "shape": "C1-O2-C3-C4 179°; C5-C6-C7-C8 -4°; C8-C9-C10-F11 31°", "energy_above_the_lowest_kj_per_mol": 6.8}

### COc1ccc(C2=C[C@H]2CC#N)cc1

{"conformer": "1", "shape": "C1-O2-C3-C4 -180°; C5-C6-C7-C8 2°; C8-C9-C10-C11 148°", "energy_above_the_lowest_kj_per_mol": 0.0}
{"conformer": "2", "shape": "C1-O2-C3-C4 0°; C5-C6-C7-C8 2°; C8-C9-C10-C11 148°", "energy_above_the_lowest_kj_per_mol": 1.8}
{"conformer": "3", "shape": "C1-O2-C3-C4 -179°; C5-C6-C7-C8 -2°; C8-C9-C10-C11 -86°", "energy_above_the_lowest_kj_per_mol": 4.9}
{"conformer": "4", "shape": "C1-O2-C3-C4 0°; C5-C6-C7-C8 -1°; C8-C9-C10-C11 -86°", "energy_above_the_lowest_kj_per_mol": 5.5}